Computed geometry (gas phase, Å, at the energy minimum)

28
C8H14N2O4
C -1.1789 -0.9308 1.2396
N -0.4748 2.4852 -0.1978
H 1.4776 1.2161 0.7529
C 2.6004 -0.9841 0.4609
H 4.1582 -2.4063 0.2377
H -0.5086 0.9118 2.1390
H 3.4067 -1.8817 -1.2898
H 0.5932 -0.4315 2.4055
H -2.6890 1.5501 -1.7964
C -0.1450 1.0152 -0.6344
C -2.0656 -0.2688 0.2006
H -1.3991 0.9597 -2.8650
C 3.2263 -2.1451 -0.2498
H -2.7037 -0.1253 -2.3794
C -0.0749 0.0219 1.6756
H -0.7371 -1.8331 0.8155
C 0.7415 0.4650 0.4764
H -2.6532 0.5345 0.6578
H -2.7640 -0.9959 -0.2149
O 3.0577 -0.4126 1.4149
C -2.0618 0.6874 -2.0443
H 0.4477 1.1823 -1.5316
O -1.5974 2.7244 0.2177
H 2.5437 -2.9922 -0.2378
O 1.4264 -0.6493 -0.1191
O 0.4273 3.2976 -0.3120
N -1.2697 0.2318 -0.9175
H -1.7839 -1.2263 2.0959

Structure: CC(=O)O[C@@H]1CCCN(C)[C@H]1[N+](=O)[O-]

50
C16H26ClN3O3Si
H 2.2259 -0.4755 -0.1481
H 0.5738 -5.5504 -1.8790
H 0.3834 2.2875 5.9604
N 0.4327 0.0566 -1.0723
H 2.8010 -2.0065 -1.6879
Si 0.5637 -3.1235 -1.4826
C -0.0028 -2.6400 -3.1963
C -2.0409 -0.7739 1.5500
H 0.1618 -1.5818 -3.3945
H 0.4008 -5.2034 -0.1527
H -1.8386 3.2937 -2.7495
Cl -3.1612 -0.0609 2.6570
C 0.7348 1.7702 5.0722
C -0.3806 -2.0763 -0.2041
O 0.2801 3.7073 3.7421
H 2.7415 -3.0994 -0.2946
H -2.5144 4.7832 -2.0820
C -1.9280 -2.1594 1.5155
C -0.8366 2.2394 1.7067
H -1.0679 -2.8410 -3.3203
C 2.4181 -2.9603 -1.3278
C -2.4514 3.7046 -1.9495
H 0.4230 0.7285 5.1086
H -3.4520 3.2855 -2.0278
C -1.2612 0.0056 0.6996
C 2.5457 1.1504 -1.5153
H -0.0542 0.9055 -1.3423
C -1.2984 1.4849 0.7005
H 2.8846 -3.7485 -1.9233
N -0.3084 1.6985 2.8798
H 1.9071 -0.0730 -2.8443
C -0.4109 -0.6746 -0.1884
O 2.7551 0.3419 -2.6553
H 3.5255 1.4031 -1.1147
H -0.8247 3.3165 1.6943
H 0.5357 -3.2187 -3.9491
H 2.0458 2.0872 -1.7925
H -2.5220 -2.7651 2.1874
H 1.8224 1.8153 5.0669
H -0.3624 0.7078 3.0371
C 0.2185 2.4987 3.8588
H -0.8418 3.7998 -0.5095
H 1.5898 1.0824 0.4087
H -0.9856 -5.0348 -1.2188
C 0.0927 -4.8942 -1.1511
O -1.7998 1.9727 -0.4765
C -1.8525 3.3910 -0.6024
H -2.4606 3.7991 0.2088
N -1.1275 -2.7910 0.6647
C 1.7207 0.4349 -0.4668

Structure: CCO/C(=C/NC(C)=O)c1c(Cl)cnc([Si](C)(C)C)c1NCCO

24
C9H10O4S
H -3.1267 -2.7475 2.2366
H -0.8364 -1.7282 2.2809
C -1.5018 1.4825 -0.9208
C 3.3560 0.9735 0.1340
S 2.0627 -0.1260 -1.7951
O -2.6653 -0.6948 2.5413
H 3.9189 0.0594 0.2947
H -2.8744 0.9062 0.6342
C -2.9508 -1.8192 1.7095
C -0.2812 1.2268 -1.5312
H 0.7157 -1.4156 0.3590
H 3.9779 1.8447 0.3021
O 2.9456 1.0618 -1.2425
C 0.0855 -0.6054 0.0177
C 0.5018 0.1826 -1.0479
O 1.9675 0.1169 -3.1883
H -3.5965 -1.6097 0.8655
C -1.1468 -0.3508 0.6153
C -1.9312 0.7008 0.1470
O 2.5678 -1.3545 -1.2794
H 2.4850 1.0052 0.7876
C -1.6149 -1.2144 1.7283
H 0.0636 1.8140 -2.3699
H -2.1218 2.2917 -1.2785

Structure: COS(=O)(=O)c1cccc([C@@H]2CO2)c1

27
C9H11NO4S2
O -0.9762 1.0142 -1.9621
C 0.6915 -3.2323 -0.0302
H 2.0264 5.3347 -0.4311
H -3.8063 -1.2556 2.5689
C 0.8803 -2.1395 -0.8689
C -1.0524 -1.0527 0.1118
H -0.5227 -4.0765 1.5401
C -0.3566 -3.2370 0.8807
C 1.3807 4.4695 -0.5554
H -1.7385 -0.2195 0.1402
O -2.5505 -3.1438 2.6668
H 1.3568 -4.0807 -0.0943
C 0.0078 -1.0578 -0.7870
O -3.1139 -1.1105 1.9121
H 0.7441 1.2456 1.1129
C 0.7402 1.9499 0.2775
H 2.1982 1.0441 -0.9255
S 0.2774 0.3518 -1.8169
N 1.2372 1.3580 -0.9587
C -1.2276 -2.1512 0.9507
H 1.5805 4.0031 -1.5160
C -2.3435 -2.2146 1.9297
H -0.2797 2.2833 0.0984
S 1.7701 3.3293 0.7838
H 0.3413 4.7830 -0.4988
H 1.6790 -2.1240 -1.5969
O 1.0566 -0.0709 -2.9319

Structure: CSCNS(=O)(=O)c1cccc(C(=O)O)c1

18
C5H5N5O2S
H 0.2726 -0.5650 2.6846
O -1.9146 -1.4914 1.5486
N -0.4920 0.0943 2.7453
H -2.2027 1.6162 -0.6618
H -0.2052 1.0533 2.8739
N 1.2629 -1.2308 0.3971
C 0.4083 0.7765 -2.4272
N 2.2452 -1.4209 -0.4708
C -0.7552 0.2433 0.0590
C 1.0438 -0.1141 -1.5315
H 3.0135 -2.0312 -0.2447
N -0.7143 1.3657 -2.0966
C 0.4640 -0.3844 -0.2792
C -1.2774 1.1004 -0.8748
N 2.1990 -0.8058 -1.6302
H 0.8314 0.9961 -3.3986
S -1.5961 -0.1060 1.5678
O -2.5833 0.9037 1.7391

Structure: NS(=O)(=O)c1cncc2n[nH]nc12